Calculated isomers (isolated molecules, 298.15 K, from a machine-learned potential, ±0.9 kJ/mol)

C4H5BrO2:

isomer,enthalpy above the lowest of these (kJ/mol)
O=C(CBr)[C@H]1CO1,152.6
O=C[C@H](O)/C=C\Br,109.1
O=C/C=C/[C@H](O)Br,90.8
O=CC/C(O)=C/Br,84.3
O=C(Br)/C=C/CO,66.1
C=CC(=O)OCBr,53.7
COC(=O)/C=C/Br,51.3
CC(=O)O/C=C\Br,45.2
CC(=O)C(=O)CBr,40.2
O=C(/C=C\O)CBr,37.2
O=C(O)C/C=C\Br,7.0
O=C(O)/C=C/CBr,0.0

C7H12N2O:

isomer,enthalpy above the lowest of these (kJ/mol)
C=C/C(CNC(C)=O)=N/C,12.8
C=C/C(CNC(C)=O)=N\C,0.0

C14H25Cl:

isomer,enthalpy above the lowest of these (kJ/mol)
CC(C)(C)[C@]12CCCC[C@@H]1CC[C@H](Cl)C2,36.1
CC(C)(C)[C@]12CCCC[C@@H]1CC[C@@H](Cl)C2,18.3
CC(C)(C)[C@]12CCCC[C@H]1CC[C@@H](Cl)C2,11.4
CC(C)(C)[C@]12CCCC[C@H]1CC[C@H](Cl)C2,0.0

C7H12OS:

isomer,enthalpy above the lowest of these (kJ/mol)
C=C(/C=C\SC)COC,7.1
C=C(/C=C/SC)COC,0.0